# Calculated bond dissociation enthalpies of CSC#CCCCl (gas phase, 298.15 K, ±0.019 eV)

bond: radicals formed; bond dissociation enthalpy (eV)
C-S: [CH3] (methyl radical) + [S]C#CCCCl; 2.737
C-C: [CH2]C#CSC + [CH2]Cl; 3.222
C-Cl: [CH2]CC#CSC + [Cl] (chlorine atom); 3.688
C-H: CSC#C[CH]CCl + [H] (hydrogen atom); 3.749
C-H: [CH2]SC#CCCCl + [H] (hydrogen atom); 4.148
C-H: CSC#CC[CH]Cl + [H] (hydrogen atom); 4.287
C-S: C[S] + [C]#CCCCl; 4.634
C-C: [C]#CSC + [CH2]CCl; 4.828